## Geometry (computed, gas phase, Å, at the energy minimum)

### Oc1ncc(CO[C@H]2CCS[C@H]3CCCCC[C@H]23)s1, C14H21NO2S2

40
Oc1ncc(CO[C@H]2CCS[C@H]3CCCCC[C@H]23)s1 C14H21NO2S2
O -3.94 3.17 -2.60
C -2.64 3.12 -2.26
N -1.67 3.02 -3.10
C -0.47 2.99 -2.41
C -0.55 3.05 -1.05
C 0.55 3.01 -0.05
O 0.57 1.82 0.71
C 1.08 0.69 -0.00
C 2.60 0.70 0.10
C 3.26 -0.48 -0.60
S 2.74 -2.06 0.09
C 0.95 -1.82 -0.13
C 0.25 -3.12 0.29
C -0.20 -3.21 1.74
C -1.59 -2.62 1.97
C -1.70 -1.11 1.86
C -1.08 -0.50 0.60
C 0.45 -0.57 0.60
S -2.22 3.17 -0.59
H -3.96 3.12 -3.57
H 0.45 2.92 -2.96
H 1.50 3.16 -0.59
H 0.45 3.82 0.67
H 0.77 0.76 -1.06
H 2.86 0.69 1.16
H 2.99 1.63 -0.33
H 4.35 -0.43 -0.49
H 3.04 -0.47 -1.67
H 0.80 -1.68 -1.20
H -0.62 -3.26 -0.35
H 0.93 -3.95 0.05
H -0.23 -4.27 2.02
H 0.54 -2.75 2.40
H -1.95 -2.92 2.96
H -2.27 -3.08 1.25
H -2.75 -0.83 1.91
H -1.21 -0.64 2.72
H -1.48 -0.99 -0.30
H -1.39 0.55 0.54
H 0.79 -0.61 1.64

Rotational constants (GHz): 0.493, 0.188, 0.157

### Oc1ncc(CO[C@H]2CCS[C@H]3CCCCC[C@@H]23)s1, C14H21NO2S2

40
Oc1ncc(CO[C@H]2CCS[C@H]3CCCCC[C@@H]23)s1 C14H21NO2S2
O -2.17 0.96 5.38
C -2.55 0.48 4.19
N -3.06 -0.69 4.00
C -3.32 -0.86 2.66
C -3.00 0.17 1.84
C -3.16 0.29 0.36
O -1.96 0.65 -0.30
C -0.95 -0.36 -0.25
C -1.17 -1.40 -1.34
C -0.14 -2.52 -1.27
S 1.55 -1.92 -1.49
C 1.52 -0.69 -0.15
C 2.91 -0.09 0.06
C 3.70 0.32 -1.18
C 2.97 1.19 -2.22
C 1.82 2.04 -1.70
C 0.51 1.25 -1.56
C 0.41 0.35 -0.33
S -2.32 1.46 2.78
H -2.37 0.27 6.02
H -3.75 -1.79 2.32
H -3.56 -0.66 -0.01
H -3.87 1.07 0.10
H -1.00 -0.86 0.72
H -2.16 -1.83 -1.23
H -1.13 -0.91 -2.32
H -0.21 -3.04 -0.31
H -0.30 -3.25 -2.06
H 1.28 -1.25 0.75
H 3.51 -0.81 0.61
H 2.78 0.78 0.71
H 4.07 -0.58 -1.68
H 4.59 0.85 -0.83
H 3.71 1.84 -2.69
H 2.58 0.55 -3.01
H 2.08 2.51 -0.75
H 1.64 2.85 -2.40
H -0.33 1.95 -1.51
H 0.38 0.66 -2.46
H 0.46 0.99 0.56

Rotational constants (GHz): 0.558, 0.170, 0.159

### Oc1ncc2ccccc2c1Cl, C9H6ClNO

18
Oc1ncc2ccccc2c1Cl C9H6ClNO
O -0.45 3.42 -1.34
C -0.09 2.24 -0.78
N 1.13 2.20 -0.21
C 1.51 1.07 0.35
C 0.73 -0.10 0.37
C 1.18 -1.29 0.98
C 0.38 -2.41 0.98
C -0.89 -2.36 0.37
C -1.36 -1.22 -0.22
C -0.55 -0.05 -0.24
C -0.95 1.17 -0.82
Cl -2.48 1.33 -1.59
H 0.30 4.01 -1.20
H 2.50 1.07 0.80
H 2.16 -1.31 1.44
H 0.73 -3.32 1.44
H -1.51 -3.25 0.38
H -2.33 -1.19 -0.68

Rotational constants (GHz): 1.434, 0.733, 0.485

### Oc1nccc2c3c(ccc12)CNCC3, C12H12N2O

27
Oc1nccc2c3c(ccc12)CNCC3 C12H12N2O
O 0.50 2.44 -3.46
C 0.95 2.10 -2.24
N 1.99 2.73 -1.77
C 2.44 2.37 -0.54
C 1.85 1.40 0.23
C 0.71 0.72 -0.27
C 0.04 -0.30 0.47
C -1.05 -0.93 -0.11
C -1.50 -0.56 -1.39
C -0.88 0.42 -2.11
C 0.24 1.07 -1.55
C -1.79 -2.03 0.62
N -0.98 -2.58 1.70
C -0.53 -1.51 2.58
C 0.51 -0.68 1.85
H 1.09 3.14 -3.77
H 3.30 2.91 -0.19
H 2.27 1.17 1.19
H -2.36 -1.08 -1.81
H -1.22 0.71 -3.09
H -2.74 -1.61 0.98
H -2.03 -2.82 -0.09
H -1.52 -3.25 2.21
H -1.36 -0.86 2.89
H -0.09 -1.95 3.47
H 0.73 0.22 2.42
H 1.44 -1.25 1.77

Rotational constants (GHz): 1.385, 0.430, 0.333

### Oc1nccc2ccc(CC[C@H](Br)c3ccccc3)cc12, C18H16BrNO

37
Oc1nccc2ccc(CC[C@H](Br)c3ccccc3)cc12 C18H16BrNO
O 3.19 -0.12 1.06
C 3.00 1.11 0.53
N 4.05 1.79 0.15
C 3.85 3.02 -0.38
C 2.62 3.59 -0.53
C 1.47 2.86 -0.12
C 0.15 3.34 -0.25
C -0.91 2.58 0.16
C -0.73 1.29 0.71
C -1.92 0.45 1.09
C -2.78 0.06 -0.12
C -1.98 -0.70 -1.17
Br -3.17 -1.07 -2.69
C -1.35 -1.97 -0.68
C 0.02 -2.15 -0.81
C 0.63 -3.30 -0.32
C -0.13 -4.28 0.30
C -1.51 -4.11 0.43
C -2.11 -2.96 -0.05
C 0.55 0.80 0.85
C 1.66 1.58 0.43
H 4.15 -0.26 1.05
H 4.75 3.55 -0.68
H 2.51 4.57 -0.97
H -0.01 4.33 -0.67
H -1.92 2.96 0.06
H -1.58 -0.45 1.61
H -2.55 1.00 1.79
H -3.20 0.95 -0.58
H -3.62 -0.55 0.22
H -1.21 -0.05 -1.59
H 0.62 -1.39 -1.30
H 1.70 -3.43 -0.43
H 0.34 -5.18 0.68
H -2.11 -4.87 0.91
H -3.19 -2.83 0.04
H 0.73 -0.18 1.27

Rotational constants (GHz): 0.379, 0.158, 0.129

### Oc1ncccc1[C@H](O)[C@H]1C[C@H]2OCCC[C@@H]12, C13H17NO3

34
Oc1ncccc1[C@H](O)[C@H]1C[C@H]2OCCC[C@@H]12 C13H17NO3
O 3.27 0.92 -0.77
C 2.25 1.81 -0.87
N 2.38 2.76 -1.77
C 1.39 3.66 -1.88
C 0.26 3.62 -1.09
C 0.15 2.61 -0.14
C 1.15 1.66 -0.01
C 1.07 0.53 0.99
O 2.21 0.48 1.83
C 0.84 -0.81 0.31
C 0.51 -2.03 1.20
C -0.33 -2.55 0.02
O -1.48 -3.34 0.20
C -2.58 -2.64 0.76
C -2.91 -1.39 -0.03
C -1.73 -0.42 0.06
C -0.47 -1.09 -0.49
H 3.93 1.20 -1.42
H 1.53 4.43 -2.63
H -0.51 4.37 -1.21
H -0.71 2.55 0.50
H 0.24 0.75 1.66
H 2.98 0.36 1.26
H 1.70 -1.03 -0.32
H 1.33 -2.65 1.56
H -0.11 -1.73 2.05
H 0.30 -3.12 -0.66
H -3.41 -3.35 0.75
H -2.38 -2.38 1.81
H -3.81 -0.93 0.38
H -3.11 -1.66 -1.06
H -1.60 -0.15 1.11
H -1.93 0.50 -0.49
H -0.42 -0.96 -1.57

Rotational constants (GHz): 0.924, 0.294, 0.255